## Tautomeric equilibria (computed, isolated molecules, 298.15 K, ±0.3 to 0.7 kcal/mol)

tautomer A: tautomer B | ΔH (A to B) (kcal/mol) | ΔG (A to B) (kcal/mol)
CN(C)C=CC=CO: CN(C)C=CCC=O | -1.4 | -3.2
COC(=O)C(C=C[Si](C)(C)C)=CO: COC(=O)C(C=O)C=C[Si](C)(C)C | 5.8 | 4.5
COC(=O)C(C=Cc1ccc(C#N)cc1)=CO: COC(=O)C(C=O)C=Cc1ccc(C#N)cc1 | 6.7 | 5.3
COC(O)=CC=C(C=O)CN: COC(=O)C=CC(C=O)CN | -13.6 | -13.9
COC(=O)CC=C(C=O)CN: COC(=O)C=CC(C=O)CN | 2.3 | 2.4
COC(=O)C=CC(=CO)CN: COC(=O)C=CC(C=O)CN | -0.1 | -0.8
COC(C=CB(O)O)=CO: COC(C=O)C=CB(O)O | -1.4 | -0.8
COC(C=CC(C)C)=CO: COC(C=O)C=CC(C)C | -0.5 | -1.2
COC(C=O)C=CC(=N)O: COC(C=O)C=CC(N)=O | -11.3 | -10.7
COC(C=O)=CCC(N)=O: COC(C=O)C=CC(N)=O | 6.4 | 6.2
COC(C=O)=CC=C(N)O: COC(C=O)C=CC(N)=O | -5.3 | -5.8
COC(C=CC(=N)O)=CO: COC(C=O)C=CC(N)=O | -9.9 | -9.9
COC(C=CC1CO1)=CO: COC(C=O)C=CC1CO1 | 0.5 | -0.1
COC(C=Cc1ccncc1)=CO: COC(C=O)C=Cc1ccncc1 | 0.7 | 0.0
COC(C=O)=CC=C1C=CNC=C1: COC(C=O)C=Cc1ccncc1 | -6.6 | -6.7
COC=CC(=CO)C1CO1: COC=CC(C=O)C1CO1 | -0.3 | -1.2
COC=CC(=N)CO: COC=CC(N)C=O | 2.1 | 1.4
COC=CC(N)=CO: COC=CC(N)C=O | -1.6 | -1.0
COC=CC=CO: COC=CCC=O | -4.4 | -4.7